# Computed isomers of C9H11N3O (gas phase, 298.15 K, machine-learned potential, ±0.6 kcal/mol)

isomer,relative enthalpy (kcal/mol)
COc1nc2ccc(CN)cc2[nH]1,0.0
C=CNNc1ccncc1C(C)=O,34.0